**Vibrations (computed, gas phase, harmonic)**

O=C(Nc1cccc2c1NCC2)c1ccccc1, C15H14N2O

Vibrational wavenumbers, cm⁻¹: 34, 39, 60, 125, 139, 155, 171, 219, 248, 288, 309, 318, 410, 414, 446, 490, 526, 533, 548, 556, 593, 624, 626, 680, 701, 715, 724, 734, 771, 802, 812, 863, 875, 894, 913, 927, 947, 962, 968, 996, 1013, 1015, 1021, 1048, 1069, 1084, 1095, 1102, 1138, 1175, 1178, 1196, 1200, 1224, 1240, 1271, 1292, 1299, 1320, 1331, 1352, 1358, 1374, 1469, 1480, 1485, 1491, 1518, 1529, 1530, 1565, 1628, 1648, 1652, 1666, 1721, 3008, 3038, 3109, 3115, 3168, 3176, 3185, 3188, 3198, 3207, 3208, 3214, 3510, 3633
Zero-point energy: 164.2 kcal/mol
Entropy at 298.15 K (vibrations below 60 cm^-1 counted as 60): 498.1 J/(mol K)
Rotational constants (GHz): 1.089, 0.215, 0.191

CC[C@H](C)Oc1ccccc1, C10H14O

Vibrational wavenumbers, cm⁻¹: 43, 71, 115, 151, 197, 219, 229, 255, 346, 398, 422, 446, 499, 522, 603, 622, 704, 763, 765, 830, 834, 856, 899, 950, 978, 990, 995, 1013, 1021, 1048, 1064, 1102, 1149, 1165, 1170, 1191, 1214, 1277, 1304, 1331, 1338, 1359, 1384, 1414, 1415, 1420, 1483, 1490, 1498, 1505, 1509, 1517, 1532, 1634, 1651, 3020, 3038, 3040, 3044, 3082, 3113, 3122, 3131, 3132, 3182, 3189, 3203, 3211, 3220
Zero-point energy: 136.7 kcal/mol
Entropy at 298.15 K (vibrations below 60 cm^-1 counted as 60): 427.5 J/(mol K)
Rotational constants (GHz): 2.338, 0.618, 0.556

CCN(C)C(=O)CC(C)(C)C, C9H19NO

Vibrational wavenumbers, cm⁻¹: 35, 54, 89, 99, 116, 178, 196, 226, 233, 258, 288, 297, 310, 356, 377, 394, 412, 448, 459, 492, 607, 680, 760, 791, 813, 913, 925, 945, 953, 957, 966, 1036, 1057, 1066, 1100, 1113, 1142, 1157, 1218, 1240, 1275, 1279, 1313, 1332, 1362, 1392, 1401, 1407, 1414, 1432, 1447, 1474, 1484, 1486, 1490, 1496, 1496, 1497, 1504, 1511, 1513, 1517, 1522, 1545, 1696, 3021, 3023, 3024, 3032, 3041, 3057, 3061, 3079, 3096, 3100, 3101, 3102, 3106, 3110, 3110, 3129, 3132, 3140, 3192
Zero-point energy: 171.1 kcal/mol
Entropy at 298.15 K (vibrations below 60 cm^-1 counted as 60): 478.4 J/(mol K)
Rotational constants (GHz): 1.809, 0.682, 0.632

C#CC[SiH2]C1CCC1, C7H12Si

Vibrational wavenumbers, cm⁻¹: 33, 55, 93, 126, 158, 269, 287, 330, 431, 502, 572, 617, 650, 660, 676, 731, 785, 798, 877, 891, 925, 940, 953, 962, 969, 1016, 1020, 1094, 1172, 1191, 1206, 1232, 1255, 1264, 1268, 1283, 1304, 1446, 1486, 1489, 1516, 2166, 2221, 2242, 3041, 3043, 3050, 3060, 3063, 3090, 3109, 3115, 3128, 3465
Zero-point energy: 103.4 kcal/mol
Entropy at 298.15 K (vibrations below 60 cm^-1 counted as 60): 409.1 J/(mol K)
Rotational constants (GHz): 3.071, 0.938, 0.839

N#Cc1ncccc1C(N)=O, C7H5N3O

Vibrational wavenumbers, cm⁻¹: 23, 102, 170, 184, 265, 319, 374, 376, 424, 431, 514, 565, 589, 606, 638, 713, 740, 792, 838, 848, 992, 1028, 1068, 1094, 1117, 1167, 1209, 1273, 1286, 1401, 1452, 1485, 1602, 1629, 1644, 1749, 2282, 3190, 3214, 3227, 3597, 3731
Zero-point energy: 71.4 kcal/mol
Entropy at 298.15 K (vibrations below 60 cm^-1 counted as 60): 394.9 J/(mol K)
Rotational constants (GHz): 1.519, 1.206, 0.672